Geometry, calculated (gas phase, Å, at the energy minimum)

O/N=C\c1ccc2n[nH]c(C(F)(F)F)c2c1, C9H6F3N3O

Rotational constants (GHz): 0.797, 0.384, 0.271

22
C9H6F3N3O
H 1.43 -2.73 -1.44
H 2.97 -1.86 0.27
H -0.43 -2.78 -2.66
N 2.30 0.40 1.77
C -0.52 -0.13 -0.44
F -0.22 3.42 2.51
H -1.46 0.34 -0.64
C -0.89 -1.91 -2.20
N -2.04 -1.67 -2.72
C 0.33 1.44 1.43
N 1.49 1.40 2.12
C 0.36 0.37 0.54
C 1.16 -1.86 -0.87
F -1.13 3.06 0.58
C -0.11 -1.25 -1.15
C 1.62 -0.24 0.80
O -2.68 -0.56 -2.16
H 1.78 2.04 2.83
F -1.79 1.96 2.30
C -0.71 2.47 1.70
C 2.02 -1.39 0.07
H -3.50 -0.53 -2.65

O=C(O)c1cc(O)nc(C(=O)O)n1, C6H4N2O5

Rotational constants (GHz): 1.127, 0.633, 0.405

17
C6H4N2O5
H 1.54 -0.39 -2.75
H 0.22 2.22 1.91
C 1.73 1.07 -1.60
O -1.80 0.38 3.13
C 0.71 0.34 -0.75
H -1.83 -1.49 1.31
N 0.27 -0.82 -1.23
H -0.67 -2.83 -1.79
C -0.99 0.88 2.40
C -1.10 -0.97 0.71
O -1.10 -2.64 -0.95
O -0.38 2.04 2.65
C -0.57 0.23 1.10
O 2.21 2.12 -1.29
O 2.05 0.43 -2.73
N 0.34 0.91 0.38
C -0.63 -1.47 -0.50

CCc1ncc(C)cc1C(=O)Nc1cnc(C(F)(F)F)s1, C13H12F3N3OS

Rotational constants (GHz): 0.687, 0.116, 0.103

33
C13H12F3N3OS
F -2.22 0.93 5.75
F -1.07 -0.58 6.77
C -0.13 0.26 0.22
H 3.18 -2.48 -2.92
H -0.23 -3.16 2.62
O -0.54 1.29 0.72
C -0.55 -1.04 2.23
H -2.05 3.71 -1.94
C 3.35 -1.41 -3.00
H -2.07 1.46 -3.00
N -0.12 -0.92 0.92
H 0.12 -1.77 0.44
N -1.04 -2.06 4.24
F -3.06 -1.03 6.09
C -1.94 -0.38 5.78
H 4.15 -1.15 -2.30
C -1.14 3.12 -1.98
S -1.16 0.28 3.16
C -1.38 -0.83 4.46
C 0.41 0.15 -1.17
C 1.57 -0.58 -1.41
H -2.05 1.31 -1.24
H 2.08 -1.07 -0.59
H -0.56 3.30 -1.07
C -1.47 1.63 -2.10
H 3.70 -1.20 -4.01
C -0.22 0.81 -2.24
C 1.40 0.04 -3.68
C 2.10 -0.64 -2.69
H 1.77 0.04 -4.70
N 0.28 0.74 -3.48
H -0.55 3.44 -2.84
C -0.56 -2.19 2.97

C=C[C@@H]1CO[C@@H](CO)C1, C7H12O2

Rotational constants (GHz): 3.253, 0.975, 0.895

21
C7H12O2
C -0.70 1.32 0.30
H -1.59 1.79 -0.14
H 1.81 -0.04 0.54
H -0.07 2.10 0.73
C 0.09 0.47 -0.68
C 0.99 1.25 -1.58
H -0.60 -0.12 -1.28
H 1.74 1.87 -1.08
H -1.34 -1.79 2.68
H -2.09 -1.60 0.50
C -0.07 -0.51 1.54
H 1.61 1.83 -3.51
O -1.13 0.42 1.30
C 0.83 -0.46 0.29
C -0.71 -1.85 1.79
H 0.99 -1.45 -0.13
C 0.94 1.24 -2.91
H 0.48 -0.20 2.43
H 0.06 -2.60 1.98
O -1.45 -2.29 0.67
H 0.21 0.63 -3.43

CCc1cc([N+](=O)[O-])ccn1, C7H8N2O2

Rotational constants (GHz): 2.305, 0.703, 0.564

19
C7H8N2O2
N -1.02 1.08 0.38
C 0.76 -0.53 0.27
H -2.53 0.71 1.72
H 1.77 1.22 -1.39
H 0.72 2.54 -0.89
O 1.80 -2.85 1.21
C -1.07 -0.86 1.81
C 0.14 0.66 -0.14
N 0.74 -2.52 1.71
C 0.73 1.51 -1.22
H 1.69 -0.86 -0.15
H -0.04 0.35 -2.88
C -0.06 1.38 -2.52
H 0.35 2.02 -3.29
H -1.56 -1.44 2.57
C 0.12 -1.27 1.25
H -1.10 1.66 -2.35
O 0.15 -3.16 2.57
C -1.60 0.33 1.33